## Enthalpies of isomers, computed (isolated molecules, 298.15 K)

### C4H6O2 (±0.7 kJ/mol)

| isomer | enthalpy above the lowest of these (kJ/mol) |
| --- | --- |
| CC(=O)/C=C/O | 34 |
| CC(=O)/C=C\O | 0 |

### C20H26N2O (±1.4 kJ/mol)

| isomer | enthalpy above the lowest of these (kJ/mol) |
| --- | --- |
| N#C[C@]1(NC(=O)c2ccccc2)CCC[C@@H]2CCCC[C@H]2CC1 | 14 |
| N#C[C@]1(NC(=O)c2ccccc2)CCC[C@H]2CCCC[C@H]2CC1 | 11 |
| N#C[C@]1(NC(=O)c2ccccc2)CCC[C@@H]2CCCC[C@@H]2CC1 | 6 |
| N#C[C@]1(NC(=O)c2ccccc2)CCC[C@H]2CCCC[C@@H]2CC1 | 0 |

### C9H16FN (±0.9 kJ/mol)

| isomer | enthalpy above the lowest of these (kJ/mol) |
| --- | --- |
| F[C@H]1CC[C@@H]2CCCC[C@@H]2N1 | 34 |
| F[C@H]1CC[C@H]2CCCC[C@H]2N1 | 24 |
| F[C@H]1CC[C@@H]2CCCC[C@H]2N1 | 16 |
| F[C@H]1CC[C@H]2CCCC[C@@H]2N1 | 0 |

### C14H20O (±1 kJ/mol)

| isomer | enthalpy above the lowest of these (kJ/mol) |
| --- | --- |
| CC(C)(C)[C@H]1CO[C@@H](c2ccccc2)C1 | 0 |
| CC(C)(C)[C@H]1CO[C@H](c2ccccc2)C1 | 0 |

### C10H19NO2 (±2 kJ/mol)

| isomer | enthalpy above the lowest of these (kJ/mol) |
| --- | --- |
| C=COCN[C@H]1CCCO[C@H]1CC | 150 |
| COC[C@@H]1CC[C@@H](NC(C)=O)CC1 | 0 |

### C12H22N4OS2 (±1.2 kJ/mol)

| isomer | enthalpy above the lowest of these (kJ/mol) |
| --- | --- |
| CO[C@](S[C@H]1[C@@H](C)NC[C@H]1C)(c1cnsn1)N(C)C | 10 |
| CO[C@](S[C@H]1[C@H](C)CN[C@H]1C)(c1cnsn1)N(C)C | 5 |
| CO[C@](S[C@@H]1[C@H](C)CN[C@H]1C)(c1cnsn1)N(C)C | 1 |
| CO[C@](S[C@H]1[C@@H](C)CN[C@@H]1C)(c1cnsn1)N(C)C | 0 |

### C5H6BNO2 (±1.7 kJ/mol)

| isomer | enthalpy above the lowest of these (kJ/mol) |
| --- | --- |
| N#CC=C=CCB(O)O | 190 |
| N#CCC#CCB(O)O | 183 |
| N#CCC=C=CB(O)O | 171 |
| N#C/C=C/C=C/B(O)O | 113 |
| OB(O)c1cccnc1 | 12 |
| OB(O)c1ccccn1 | 0 |

### C8H14O2S (±0.9 kJ/mol)

| isomer | enthalpy above the lowest of these (kJ/mol) |
| --- | --- |
| COC/C=C(/C1CC1)[S@](C)=O | 2 |
| COC/C=C(\C1CC1)[S@](C)=O | 0 |